## Vibrations (calculated, isolated molecules, harmonic)

### CC(C)(C)[C@H](CO)c1ccc(NC(=O)[C@H]2CC[C@H](F)C2)nc1, C17H25FN2O2

Vibrational wavenumbers, cm⁻¹: 14, 24, 28, 37, 46, 66, 85, 94, 123, 135, 169, 194, 208, 220, 250, 256, 277, 286, 302, 305, 321, 335, 355, 361, 388, 393, 402, 413, 428, 434, 496, 517, 571, 595, 621, 633, 649, 689, 741, 764, 775, 786, 800, 853, 869, 876, 876, 909, 930, 938, 946, 951, 954, 960, 964, 976, 983, 1006, 1026, 1027, 1040, 1042, 1056, 1082, 1085, 1100, 1110, 1154, 1171, 1196, 1204, 1211, 1218, 1230, 1233, 1258, 1269, 1274, 1276, 1311, 1324, 1328, 1330, 1332, 1359, 1360, 1364, 1381, 1386, 1398, 1402, 1404, 1428, 1433, 1441, 1467, 1481, 1488, 1494, 1495, 1501, 1504, 1513, 1516, 1525, 1528, 1556, 1625, 1648, 1748, 3012, 3024, 3025, 3029, 3034, 3063, 3065, 3076, 3081, 3098, 3101, 3104, 3108, 3110, 3113, 3116, 3116, 3130, 3132, 3138, 3161, 3187, 3254, 3615, 3816
Zero-point energy: 1062.4 kJ/mol
Entropy at 298.15 K (vibrations below 60 cm^-1 counted as 60): 647.3 J/(mol K)
Rotational constants (GHz): 0.804, 0.093, 0.091

### CC(C)(C)[C@H](CO)c1ccc(NC(=O)[C@@H]2CC[C@H](F)C2)nc1, C17H25FN2O2

Vibrational wavenumbers, cm⁻¹: 17, 25, 28, 53, 57, 67, 79, 98, 108, 153, 162, 194, 200, 212, 238, 244, 263, 265, 288, 309, 312, 352, 363, 382, 385, 391, 400, 405, 428, 450, 486, 510, 538, 572, 626, 645, 682, 700, 754, 763, 773, 787, 799, 829, 866, 871, 878, 894, 931, 936, 950, 954, 960, 963, 975, 997, 998, 1002, 1006, 1029, 1039, 1043, 1059, 1068, 1079, 1099, 1107, 1151, 1153, 1201, 1210, 1221, 1238, 1242, 1256, 1268, 1278, 1285, 1288, 1293, 1312, 1318, 1328, 1338, 1340, 1346, 1358, 1366, 1374, 1384, 1402, 1403, 1430, 1432, 1456, 1477, 1487, 1489, 1492, 1495, 1510, 1512, 1513, 1517, 1525, 1535, 1570, 1632, 1651, 1746, 3016, 3025, 3027, 3028, 3033, 3054, 3068, 3071, 3072, 3097, 3099, 3103, 3107, 3113, 3114, 3116, 3118, 3122, 3124, 3132, 3171, 3175, 3256, 3559, 3858
Zero-point energy: 1062.1 kJ/mol
Entropy at 298.15 K (vibrations below 60 cm^-1 counted as 60): 649.3 J/(mol K)
Rotational constants (GHz): 0.643, 0.111, 0.110

### CC(=O)[C@H]1C[C@](N)(Cl)N[C@@H]([Si](C)(C)C)N1, C9H20ClN3OSi

Vibrational wavenumbers, cm⁻¹: 18, 33, 64, 76, 87, 92, 139, 146, 150, 168, 172, 180, 188, 200, 214, 243, 248, 260, 286, 295, 327, 338, 384, 426, 478, 496, 523, 561, 585, 626, 630, 680, 687, 703, 711, 755, 766, 792, 824, 847, 858, 866, 869, 883, 926, 941, 965, 1020, 1046, 1089, 1123, 1146, 1156, 1196, 1223, 1245, 1272, 1287, 1289, 1295, 1314, 1343, 1378, 1389, 1405, 1430, 1458, 1463, 1463, 1467, 1470, 1470, 1474, 1478, 1481, 1509, 1513, 1673, 1771, 2976, 3023, 3027, 3030, 3034, 3052, 3062, 3105, 3107, 3110, 3112, 3113, 3119, 3124, 3127, 3166, 3468, 3523, 3538, 3613
Zero-point energy: 768.4 kJ/mol
Entropy at 298.15 K (vibrations below 60 cm^-1 counted as 60): 595.9 J/(mol K)
Rotational constants (GHz): 0.530, 0.371, 0.268

### CC(=O)[C@H]1C[C@@](N)(Cl)N[C@@H]([Si](C)(C)C)N1, C9H20ClN3OSi

Vibrational wavenumbers, cm⁻¹: 32, 51, 72, 76, 100, 135, 147, 158, 162, 165, 170, 179, 184, 193, 219, 233, 281, 291, 316, 344, 366, 382, 405, 440, 463, 517, 553, 576, 619, 627, 680, 699, 705, 716, 747, 759, 768, 780, 832, 838, 862, 866, 877, 898, 921, 950, 969, 1016, 1054, 1059, 1077, 1125, 1176, 1191, 1225, 1250, 1286, 1288, 1292, 1296, 1305, 1342, 1352, 1373, 1380, 1402, 1452, 1459, 1462, 1464, 1470, 1472, 1476, 1479, 1481, 1488, 1504, 1650, 1769, 2912, 2957, 3025, 3026, 3029, 3044, 3060, 3108, 3109, 3109, 3111, 3113, 3115, 3118, 3120, 3164, 3514, 3525, 3542, 3622
Zero-point energy: 770.2 kJ/mol
Entropy at 298.15 K (vibrations below 60 cm^-1 counted as 60): 583.3 J/(mol K)
Rotational constants (GHz): 0.516, 0.371, 0.250

### COP(=O)(OC)[C@H]1C[C@H](C#N)CO1, C7H12NO4P

Vibrational wavenumbers, cm⁻¹: 40, 60, 64, 78, 95, 106, 118, 141, 151, 189, 214, 244, 246, 302, 341, 406, 488, 512, 527, 538, 554, 720, 752, 812, 864, 897, 919, 940, 1013, 1045, 1066, 1087, 1102, 1108, 1130, 1182, 1190, 1193, 1216, 1217, 1254, 1272, 1291, 1308, 1323, 1337, 1360, 1412, 1481, 1484, 1498, 1507, 1510, 1518, 1522, 1532, 2295, 3040, 3058, 3064, 3070, 3083, 3094, 3126, 3139, 3143, 3155, 3169, 3173
Zero-point energy: 520.9 kJ/mol
Entropy at 298.15 K (vibrations below 60 cm^-1 counted as 60): 513.6 J/(mol K)
Rotational constants (GHz): 1.340, 0.459, 0.393

### NS(=O)(=O)c1cc(NC(F)(F)F)ncn1, C5H5F3N4O2S

Vibrational wavenumbers, cm⁻¹: 26, 39, 62, 80, 117, 162, 200, 218, 276, 290, 337, 352, 385, 399, 426, 460, 472, 478, 525, 538, 607, 610, 657, 678, 727, 769, 787, 892, 894, 926, 981, 996, 1009, 1078, 1136, 1188, 1196, 1208, 1256, 1282, 1299, 1348, 1420, 1429, 1477, 1545, 1581, 1615, 1633, 3203, 3246, 3556, 3638, 3680
Zero-point energy: 331.3 kJ/mol
Entropy at 298.15 K (vibrations below 60 cm^-1 counted as 60): 489.7 J/(mol K)
Rotational constants (GHz): 1.047, 0.311, 0.264